Conformers, calculated (isolated molecules, atoms numbered as in the SMILES, hydrogens last, ±0.1 kcal/mol):

CC(=O)ON(c1cccc(S[C@H]2S[C@@H]2N(C)C)c1)[Si](C)(C)C

{"conformer": "1", "shape": "C1-C2-O4-N5 -176°; C2-O4-N5-C6 -92°; O4-N5-C6-C7 -171°; C9-C10-S11-C12 -136°; C10-S11-C12-S13 -176°", "delta_e_kcal_per_mol": 0.00}
{"conformer": "2", "shape": "C1-C2-O4-N5 -178°; C2-O4-N5-C6 91°; O4-N5-C6-C7 -177°; C9-C10-S11-C12 -155°; C10-S11-C12-S13 -174°", "delta_e_kcal_per_mol": 0.29}
{"conformer": "3", "shape": "C1-C2-O4-N5 179°; C2-O4-N5-C6 -95°; O4-N5-C6-C7 -8°; C9-C10-S11-C12 -106°; C10-S11-C12-S13 68°", "delta_e_kcal_per_mol": 3.35}
{"conformer": "4", "shape": "C1-C2-O4-N5 176°; C2-O4-N5-C6 -85°; O4-N5-C6-C7 -5°; C9-C10-S11-C12 111°; C10-S11-C12-S13 -150°", "delta_e_kcal_per_mol": 4.07}
{"conformer": "5", "shape": "C1-C2-O4-N5 -179°; C2-O4-N5-C6 96°; O4-N5-C6-C7 -159°; C9-C10-S11-C12 -74°; C10-S11-C12-S13 -155°", "delta_e_kcal_per_mol": 5.44}

CC(=O)O/N=C(/C(C)C)[C@H]1C[C@H]1O

{"conformer": "1", "shape": "C1-C2-O4-N5 5°; C2-O4-N5-C6 -176°; N5-C6-C7-C8 6°; N5-C6-C10-C11 -136°; C11-C12-O13-H28 143°", "delta_e_kcal_per_mol": 0.00}
{"conformer": "2", "shape": "C1-C2-O4-N5 -178°; C2-O4-N5-C6 -171°; N5-C6-C7-C8 5°; N5-C6-C10-C11 -140°; C11-C12-O13-H28 134°", "delta_e_kcal_per_mol": 1.17}
{"conformer": "3", "shape": "C1-C2-O4-N5 4°; C2-O4-N5-C6 -176°; N5-C6-C7-C8 80°; N5-C6-C10-C11 -140°; C11-C12-O13-H28 143°", "delta_e_kcal_per_mol": 1.36}
{"conformer": "4", "shape": "C1-C2-O4-N5 6°; C2-O4-N5-C6 -175°; N5-C6-C7-C8 108°; N5-C6-C10-C11 -130°; C11-C12-O13-H28 142°", "delta_e_kcal_per_mol": 1.40}